Conformers of CC(=O)O[C@@H](C#N)COc1ccccc1 (computed, gas phase, atoms numbered as in the SMILES, hydrogens last, ±0.4 kJ/mol)

{"conformer": "1", "shape": "C1-C2-O4-C5 180°; C2-O4-C5-C6 83°; O4-C5-C8-O9 70°; C5-C8-O9-C10 -179°; C8-O9-C10-C11 0°", "relative_energy_kj_per_mol": 0.0}
{"conformer": "2", "shape": "C1-C2-O4-C5 -179°; C2-O4-C5-C6 154°; O4-C5-C8-O9 -178°; C5-C8-O9-C10 -79°; C8-O9-C10-C11 179°", "relative_energy_kj_per_mol": 0.7}
{"conformer": "3", "shape": "C1-C2-O4-C5 175°; C2-O4-C5-C6 163°; O4-C5-C8-O9 -55°; C5-C8-O9-C10 84°; C8-O9-C10-C11 44°", "relative_energy_kj_per_mol": 2.0}
{"conformer": "4", "shape": "C1-C2-O4-C5 179°; C2-O4-C5-C6 82°; O4-C5-C8-O9 68°; C5-C8-O9-C10 77°; C8-O9-C10-C11 4°", "relative_energy_kj_per_mol": 2.5}
{"conformer": "5", "shape": "C1-C2-O4-C5 -178°; C2-O4-C5-C6 78°; O4-C5-C8-O9 177°; C5-C8-O9-C10 177°; C8-O9-C10-C11 4°", "relative_energy_kj_per_mol": 2.9}